Electron affinities of radicals (computed, isolated molecules, 298.15 K, ±2 kJ/mol):

radical: anion; electron affinity (kJ/mol)
COc1ccc(C[NH])s1: COc1ccc(C[NH-])s1; 110
[CH2]C(=O)Nc1ccc(OC)s1: [CH2-]C(=O)Nc1ccc(OC)s1; 188
CP(C)c1ccc([CH]C(=O)O)s1: CP(C)c1ccc([CH-]C(=O)O)s1; 214
[CH2]C(=O)Oc1ccc(OC)s1: [CH2-]C(=O)Oc1ccc(OC)s1; 214
COc1ccc([N]C(C)=O)s1: COc1ccc([N-]C(C)=O)s1; 216
CP(C)c1ccc(CC([O])=O)s1: CP(C)c1ccc(CC(=O)[O-])s1; 366